# Bond lengths and angles, computed (isolated molecules, atoms numbered as in the SMILES, hydrogens last)

## C/N=C(\CSC)CC(=O)O

| bond | length (Å) |
| --- | --- |
| C1-N2 | 1.457 |
| N2=C3 | 1.275 |
| C3-C4 | 1.506 |
| C4-S5 | 1.812 |
| S5-C6 | 1.800 |
| C3-C7 | 1.508 |
| C7-C8 | 1.527 |
| C8=O9 | 1.202 |
| C8-O10 | 1.329 |
| C1-H11 | 1.090 |
| C1-H12 | 1.090 |
| C1-H13 | 1.085 |
| C4-H14 | 1.087 |
| C4-H15 | 1.091 |
| C6-H16 | 1.088 |
| C6-H17 | 1.089 |
| C6-H18 | 1.087 |
| C7-H19 | 1.094 |
| C7-H20 | 1.088 |
| O10-H21 | 0.990 |

| angle | value (degrees) |
| --- | --- |
| C1-N2-C3 | 121.3 |
| N2-C3-C4 | 125.2 |
| N2-C3-C7 | 119.7 |
| C4-C3-C7 | 115.1 |
| C3-C4-S5 | 111.6 |
| C4-S5-C6 | 100.2 |
| C3-C7-C8 | 119.9 |
| C7-C8-O9 | 120.0 |
| C7-C8-O10 | 117.5 |
| O9-C8-O10 | 122.5 |

## CS[C@@]1(C)CCCCO1

| bond | length (Å) |
| --- | --- |
| C1-S2 | 1.800 |
| S2-C3 | 1.818 |
| C3-C4 | 1.525 |
| C3-C5 | 1.529 |
| C5-C6 | 1.527 |
| C6-C7 | 1.522 |
| C7-C8 | 1.516 |
| C8-O9 | 1.424 |
| O9-C3 | 1.425 |
| C1-H10 | 1.087 |
| C1-H11 | 1.086 |
| C1-H12 | 1.087 |
| C4-H13 | 1.089 |
| C4-H14 | 1.088 |
| C4-H15 | 1.088 |
| C5-H16 | 1.090 |
| C5-H17 | 1.091 |
| C6-H18 | 1.090 |
| C6-H19 | 1.093 |
| C7-H20 | 1.092 |
| C7-H21 | 1.091 |
| C8-H22 | 1.095 |
| C8-H23 | 1.088 |

| angle | value (degrees) |
| --- | --- |
| C1-S2-C3 | 101.5 |
| S2-C3-C4 | 104.7 |
| S2-C3-C5 | 111.4 |
| S2-C3-O9 | 106.2 |
| C4-C3-C5 | 112.3 |
| C4-C3-O9 | 111.4 |
| C5-C3-O9 | 110.4 |
| C3-C5-C6 | 111.9 |
| C5-C6-C7 | 109.5 |
| C6-C7-C8 | 109.6 |
| C7-C8-O9 | 111.7 |
| C8-O9-C3 | 114.4 |